## Bond lengths and angles (calculated, isolated molecules, atoms numbered as in the SMILES, hydrogens last)

### O=C(Nc1cnno1)c1ncon1

| bond | length (Å) |
| --- | --- |
| O1=C2 | 1.206 |
| C2-N3 | 1.371 |
| N3-C4 | 1.373 |
| C4:C5 | 1.361 |
| C5:N6 | 1.374 |
| N6:N7 | 1.243 |
| N7:O8 | 1.476 |
| C2-C9 | 1.492 |
| C9:N10 | 1.377 |
| N10:C11 | 1.291 |
| C11:O12 | 1.331 |
| O12:N13 | 1.393 |
| O8:C4 | 1.322 |
| N13:C9 | 1.303 |

| angle | value (degrees) |
| --- | --- |
| O1-C2-N3 | 124.6 |
| O1-C2-C9 | 123.9 |
| N3-C2-C9 | 111.5 |
| C2-N3-C4 | 122.6 |
| N3-C4-C5 | 133.6 |
| N3-C4-O8 | 116.0 |
| C5-C4-O8 | 110.5 |
| C4-C5-N6 | 105.5 |
| C5-N6-N7 | 112.4 |
| N6-N7-O8 | 107.0 |
| N7-O8-C4 | 104.6 |
| C2-C9-N10 | 122.4 |
| C2-C9-N13 | 122.5 |
| N10-C9-N13 | 115.1 |

### O=C(Nc1cnns1)c1ccc(F)nc1

| bond | length (Å) |
| --- | --- |
| O1=C2 | 1.217 |
| C2-N3 | 1.370 |
| N3-C4 | 1.385 |
| C4:C5 | 1.373 |
| C5:N6 | 1.359 |
| N6:N7 | 1.288 |
| N7:S8 | 1.681 |
| C2-C9 | 1.486 |
| C9:C10 | 1.399 |
| C10:C11 | 1.378 |
| C11:C12 | 1.393 |
| C12-F13 | 1.328 |
| C12:N14 | 1.307 |
| N14:C15 | 1.338 |
| S8:C4 | 1.701 |
| C15:C9 | 1.388 |

| angle | value (degrees) |
| --- | --- |
| O1-C2-N3 | 121.1 |
| O1-C2-C9 | 122.3 |
| N3-C2-C9 | 116.6 |
| C2-N3-C4 | 122.4 |
| N3-C4-C5 | 126.2 |
| N3-C4-S8 | 125.8 |
| C5-C4-S8 | 107.9 |
| C4-C5-N6 | 113.9 |
| C5-N6-N7 | 113.7 |
| N6-N7-S8 | 112.4 |
| N7-S8-C4 | 92.1 |
| C2-C9-C10 | 117.9 |
| C2-C9-C15 | 123.9 |
| C10-C9-C15 | 118.1 |

### O=C(Nc1cnns1)c1ccccc1

| bond | length (Å) |
| --- | --- |
| O1=C2 | 1.217 |
| C2-N3 | 1.372 |
| N3-C4 | 1.382 |
| C4:C5 | 1.373 |
| C5:N6 | 1.359 |
| N6:N7 | 1.289 |
| N7:S8 | 1.681 |
| C2-C9 | 1.488 |
| C9:C10 | 1.394 |
| C10:C11 | 1.388 |
| C11:C12 | 1.392 |
| C12:C13 | 1.390 |
| C13:C14 | 1.390 |
| S8:C4 | 1.702 |
| C14:C9 | 1.395 |

| angle | value (degrees) |
| --- | --- |
| O1-C2-N3 | 120.6 |
| O1-C2-C9 | 123.1 |
| N3-C2-C9 | 116.3 |
| C2-N3-C4 | 122.3 |
| N3-C4-C5 | 126.4 |
| N3-C4-S8 | 125.7 |
| C5-C4-S8 | 107.9 |
| C4-C5-N6 | 114.0 |
| C5-N6-N7 | 113.7 |
| N6-N7-S8 | 112.3 |
| N7-S8-C4 | 92.1 |
| C2-C9-C10 | 117.2 |
| C2-C9-C14 | 123.0 |
| C10-C9-C14 | 119.8 |

### O=C(Nc1cnns1)c1cnnnc1C[C@H](S)c1nn[nH]n1

| bond | length (Å) |
| --- | --- |
| O1=C2 | 1.214 |
| C2-N3 | 1.363 |
| N3-C4 | 1.386 |
| C4:C5 | 1.375 |
| C5:N6 | 1.363 |
| N6:N7 | 1.281 |
| N7:S8 | 1.699 |
| C2-C9 | 1.501 |
| C9:C10 | 1.388 |
| C10:N11 | 1.330 |
| N11:N12 | 1.326 |
| N12:N13 | 1.315 |
| N13:C14 | 1.344 |
| C14-C15 | 1.505 |
| C15-C16 | 1.529 |
| C16-S17 | 1.825 |
| C16-C18 | 1.489 |
| C18:N19 | 1.354 |
| N19:N20 | 1.311 |
| N20:N21 | 1.310 |
| N21:N22 | 1.322 |
| S8:C4 | 1.703 |
| C14:C9 | 1.388 |
| N22:C18 | 1.326 |

| angle | value (degrees) |
| --- | --- |
| O1-C2-N3 | 124.8 |
| O1-C2-C9 | 120.6 |
| N3-C2-C9 | 114.6 |
| C2-N3-C4 | 123.8 |
| N3-C4-C5 | 130.4 |
| N3-C4-S8 | 121.6 |
| C5-C4-S8 | 108.1 |
| C4-C5-N6 | 113.3 |
| C5-N6-N7 | 115.2 |
| N6-N7-S8 | 111.1 |
| N7-S8-C4 | 92.3 |
| C2-C9-C10 | 117.6 |
| C2-C9-C14 | 127.3 |
| C10-C9-C14 | 115.0 |

### O=C(Nc1cnoc1)c1nnc[nH]1

| bond | length (Å) |
| --- | --- |
| O1=C2 | 1.220 |
| C2-N3 | 1.351 |
| N3-C4 | 1.391 |
| C4:C5 | 1.419 |
| C5:N6 | 1.306 |
| N6:O7 | 1.383 |
| O7:C8 | 1.346 |
| C2-C9 | 1.476 |
| C9:N10 | 1.309 |
| N10:N11 | 1.376 |
| N11:C12 | 1.311 |
| C12:N13 | 1.357 |
| C8:C4 | 1.359 |
| N13:C9 | 1.353 |

| angle | value (degrees) |
| --- | --- |
| O1-C2-N3 | 125.3 |
| O1-C2-C9 | 121.5 |
| N3-C2-C9 | 113.2 |
| C2-N3-C4 | 123.4 |
| N3-C4-C5 | 126.0 |
| N3-C4-C8 | 130.1 |
| C5-C4-C8 | 103.9 |
| C4-C5-N6 | 111.6 |
| C5-N6-O7 | 105.8 |
| N6-O7-C8 | 109.5 |
| O7-C8-C4 | 109.2 |
| C2-C9-N10 | 126.9 |
| C2-C9-N13 | 122.4 |
| N10-C9-N13 | 110.7 |

### O=C(Nc1cnoc1NCB(O)O)c1cccc2nnccc12

| bond | length (Å) |
| --- | --- |
| O1=C2 | 1.230 |
| C2-N3 | 1.354 |
| N3-C4 | 1.404 |
| C4:C5 | 1.413 |
| C5:N6 | 1.305 |
| N6:O7 | 1.411 |
| O7:C8 | 1.337 |
| C8-N9 | 1.357 |
| N9-C10 | 1.474 |
| C10-B11 | 1.590 |
| B11-O12 | 1.355 |
| B11-O13 | 1.361 |
| C2-C14 | 1.490 |
| C14:C15 | 1.375 |
| C15:C16 | 1.415 |
| C16:C17 | 1.366 |
| C17:C18 | 1.417 |
| C18:N19 | 1.366 |
| N19:N20 | 1.298 |
| N20:C21 | 1.359 |
| C21:C22 | 1.370 |
| C22:C23 | 1.407 |
| C8:C4 | 1.373 |
| C23:C14 | 1.429 |
| C23:C18 | 1.413 |

| angle | value (degrees) |
| --- | --- |
| O1-C2-N3 | 122.3 |
| O1-C2-C14 | 122.2 |
| N3-C2-C14 | 115.5 |
| C2-N3-C4 | 123.4 |
| N3-C4-C5 | 127.8 |
| N3-C4-C8 | 128.3 |
| C5-C4-C8 | 103.8 |
| C4-C5-N6 | 112.6 |
| C5-N6-O7 | 104.8 |
| N6-O7-C8 | 109.6 |
| O7-C8-N9 | 117.7 |
| O7-C8-C4 | 109.2 |
| N9-C8-C4 | 133.1 |
| C8-N9-C10 | 117.6 |